**Computed bonds broken and formed (gas phase, 298.15 K, bond dissociation enthalpies in kJ/mol, ±2 kJ/mol)**

Nc1ccc(-c2ccccc2)nc1 + Cl -> NCl + c1ccc(-c2ccccn2)cc1
Broken: N-C in Nc1ccc(-c2ccccc2)nc1 437.8, Cl-H in Cl 431.1
Formed: N-Cl in NCl 256.4, C-H in c1ccc(-c2ccccn2)cc1 475.6
ΔH = 868.9 - 732.0 = 136.9 kJ/mol

Nc1ccc(C2CC2)nc1 + CCl -> C + Nc1ccc(C2CC2Cl)nc1
Broken: H-C in Nc1ccc(C2CC2)nc1 452.5, C-Cl in CCl 349.7
Formed: H-C in C 438.0, C-Cl in Nc1ccc(C2CC2Cl)nc1 380.6
ΔH = 802.2 - 818.6 = -16.4 kJ/mol

Nc1ccc(Cc2ccccc2)nc1 + O -> OCc1ccccc1 + Nc1cccnc1
Broken: C-C in Nc1ccc(Cc2ccccc2)nc1 367.9, O-H in O 496.4
Formed: C-O in OCc1ccccc1 340.2, C-H in Nc1cccnc1 453.4
ΔH = 864.3 - 793.6 = 70.7 kJ/mol

Nc1ccc(Cl)cn1 + Cl -> Clc1ccc(Cl)nc1 + N
Broken: C-N in Nc1ccc(Cl)cn1 441.8, Cl-H in Cl 431.1
Formed: C-Cl in Clc1ccc(Cl)nc1 389.0, N-H in N 448.6
ΔH = 872.9 - 837.6 = 35.3 kJ/mol